Electron affinities of radicals, computed (gas phase, 298.15 K, ±1.9 kJ/mol)

radical,anion,electron affinity (kJ/mol)
C=CCC(CC)=N[O],C=CCC(CC)=N[O-],154
C=CCC(Cc1ccccc1)=N[O],C=CCC(Cc1ccccc1)=N[O-],176
C=CCC(Br)=N[O],C=CCC(Br)=N[O-],215
C=CCC([O])=NO,C=CCC([O-])=NO,239